Calculated tautomers (isolated molecules, 298.15 K, ±1.5 kJ/mol)

tautomer A       tautomer B       ΔH (A to B) (kJ/mol)  ΔG (A to B) (kJ/mol)  B at equilibrium (%)
CC(=O)OCC(=O)Cl  C=C(O)OCC(=O)Cl  115.2                 116.8                 <1
CC(=O)OCC(=O)Cl  CC(=O)OC=C(O)Cl  82.2                  81.1                  <1
CC(=O)OCC(=O)Cl  C=C(O)OC=C(O)Cl  188.7                 190.3                 <1
CC(C)CC(=O)Cl    CC(C)C=C(O)Cl    81.8                  78.9                  <1